**Calculated enthalpies of isomers (isolated molecules, 298.15 K)**

C5H7ClO2S (±0.8 kJ/mol):

{"isomer": "CS[C@@H](O)/C=C/C(=O)Cl", "enthalpy_above_the_lowest_of_these_kj_per_mol": 0}
{"isomer": "CS[C@@H](O)/C=C\\C(=O)Cl", "enthalpy_above_the_lowest_of_these_kj_per_mol": 14}

C5H13BN2O3S (±0.9 kJ/mol):

{"isomer": "NN[C@@H](OB(O)O)[C@H]1CCSC1", "enthalpy_above_the_lowest_of_these_kj_per_mol": 0}
{"isomer": "NN[C@@H](OB(O)O)[C@@H]1CCSC1", "enthalpy_above_the_lowest_of_these_kj_per_mol": 13}

C6H12ClNO2 (±1.9 kJ/mol):

{"isomer": "CC(=O)C[C@@](N)(O)CCCl", "enthalpy_above_the_lowest_of_these_kj_per_mol": 0}
{"isomer": "CC(=O)CC[C@@](N)(O)CCl", "enthalpy_above_the_lowest_of_these_kj_per_mol": 2}
{"isomer": "NCCC(=O)C[C@@H](O)CCl", "enthalpy_above_the_lowest_of_these_kj_per_mol": 37}
{"isomer": "NC[C@@H](O)CC(=O)CCCl", "enthalpy_above_the_lowest_of_these_kj_per_mol": 39}
{"isomer": "CN(C)CC(=O)C[C@@H](O)Cl", "enthalpy_above_the_lowest_of_these_kj_per_mol": 76}
{"isomer": "CN(C)[C@@H](O)CC(=O)CCl", "enthalpy_above_the_lowest_of_these_kj_per_mol": 90}

C8H11F3N2O4S (±1.2 kJ/mol):

{"isomer": "CC(=O)N[C@@]1(O)CC[C@](OC(F)(F)F)(C(N)=O)S1", "enthalpy_above_the_lowest_of_these_kj_per_mol": 0}
{"isomer": "CC(=O)N[C@@]1(O)CC[C@@](OC(F)(F)F)(C(N)=O)S1", "enthalpy_above_the_lowest_of_these_kj_per_mol": 3}

C11H19N4O4PS2 (±1.3 kJ/mol):

{"isomer": "C[P@@](c1nncs1)[C@@H](NN)S(=O)(=O)[C@@H]1CCC[C@H](C(=O)O)C1", "enthalpy_above_the_lowest_of_these_kj_per_mol": 0}
{"isomer": "C[P@@](c1nncs1)[C@H](NN)S(=O)(=O)[C@@H]1CCC[C@@H](C(=O)O)C1", "enthalpy_above_the_lowest_of_these_kj_per_mol": 0}
{"isomer": "C[P@@](c1nncs1)[C@@H](NN)S(=O)(=O)[C@H]1CCC[C@@H](C(=O)O)C1", "enthalpy_above_the_lowest_of_these_kj_per_mol": 3}
{"isomer": "C[P@@](c1nncs1)[C@@H](NN)S(=O)(=O)[C@H]1CCC[C@H](C(=O)O)C1", "enthalpy_above_the_lowest_of_these_kj_per_mol": 5}

C8H9NO2 (±2 kJ/mol):

{"isomer": "N=C(O)COc1ccccc1", "enthalpy_above_the_lowest_of_these_kj_per_mol": 0}
{"isomer": "N=C(CO)Oc1ccccc1", "enthalpy_above_the_lowest_of_these_kj_per_mol": 14}
{"isomer": "CC(=O)CC(=N)c1ccco1", "enthalpy_above_the_lowest_of_these_kj_per_mol": 50}
{"isomer": "CC(=O)CC(=C=O)CCC#N", "enthalpy_above_the_lowest_of_these_kj_per_mol": 74}
{"isomer": "C/C(=N\\O)Oc1ccccc1", "enthalpy_above_the_lowest_of_these_kj_per_mol": 138}
{"isomer": "O/N=C\\COc1ccccc1", "enthalpy_above_the_lowest_of_these_kj_per_mol": 170}
{"isomer": "CC#CCC(=C=O)NC(C)=O", "enthalpy_above_the_lowest_of_these_kj_per_mol": 184}
{"isomer": "C=C/C(Cc1ccco1)=N/O", "enthalpy_above_the_lowest_of_these_kj_per_mol": 228}